Reaction enthalpies from bond strengths, computed (isolated molecules, 298.15 K, bond dissociation enthalpies in kJ/mol, ±2 kJ/mol)

C=Cc1cc2ccc(S)cc2o1 + chlorine, ClCl → hydrogen chloride, Cl + C=Cc1cc2cc(Cl)c(S)cc2o1
Broken: H-C in C=Cc1cc2ccc(S)cc2o1 474.2, Cl-Cl in chlorine, ClCl 242.0
Formed: H-Cl in hydrogen chloride, Cl 431.1, C-Cl in C=Cc1cc2cc(Cl)c(S)cc2o1 404.6
ΔH = 716.2 - 835.7 = -119.5 kJ/mol